Conformers, calculated (gas phase, atoms numbered as in the SMILES, hydrogens last, ±0.1 kcal/mol):

CNc1cc(N)cc(C(=O)O[C@H](C)Oc2ncoc2Cl)c1

conformer	shape	energy above the lowest (kcal/mol)
1	C1-N2-C3-C4 -18°; C4-C5-N6-H27 -159°; C7-C8-C9-O10 -179°; C8-C9-O11-C12 -174°; C9-O11-C12-C13 -90°	0.00
2	C1-N2-C3-C4 -18°; C4-C5-N6-H27 28°; C7-C8-C9-O10 0°; C8-C9-O11-C12 -171°; C9-O11-C12-C13 -95°	0.11
3	C1-N2-C3-C4 -19°; C4-C5-N6-H27 -29°; C7-C8-C9-O10 -1°; C8-C9-O11-C12 -178°; C9-O11-C12-C13 -165°	0.24
4	C1-N2-C3-C4 -17°; C4-C5-N6-H27 -158°; C7-C8-C9-O10 176°; C8-C9-O11-C12 -178°; C9-O11-C12-C13 -165°	0.27
5	C1-N2-C3-C4 166°; C4-C5-N6-H27 158°; C7-C8-C9-O10 5°; C8-C9-O11-C12 -176°; C9-O11-C12-C13 -148°	1.28

CNc1cc(N)cc(NO)n1

conformer	shape	energy above the lowest (kcal/mol)
1	C1-N2-C3-C4 17°; C4-C5-N6-H17 159°; C7-C8-N9-O10 29°; C8-N9-O10-H21 -123°	0.00
2	C1-N2-C3-C4 -167°; C4-C5-N6-H17 24°; C7-C8-N9-O10 28°; C8-N9-O10-H21 -123°	0.50
3	C1-N2-C3-C4 13°; C4-C5-N6-H17 -159°; C7-C8-N9-O10 168°; C8-N9-O10-H21 6°; hydrogen bond O10-H···N11 1.88 Å	0.88
4	C1-N2-C3-C4 169°; C4-C5-N6-H17 -159°; C7-C8-N9-O10 -167°; C8-N9-O10-H21 -9°; hydrogen bond O10-H···N11 1.87 Å	1.71